A distorted molecule: computed positions (Å) and forces (meV/Å, ±9); atoms in the order of the SMILES, hydrogens last

**N#CC[C@H](C=O)/C=C/[SiH3]**

Energy above the relaxed shape: 7012 meV

atom x y z Fx Fy Fz
N1 -2.593 0.913 1.907 1352 -575 -126
C2 -1.797 0.070 1.733 -3080 1895 835
C3 -1.180 -1.144 1.405 2848 -2621 327
C4 -0.467 -0.996 -0.022 -1816 -898 2785
C5 0.373 -2.313 -0.081 -1153 3058 -9087
O6 0.509 -3.310 0.477 221 -2474 3964
C7 0.382 0.206 -0.143 1698 -3472 3157
C8 0.435 1.043 -1.108 -3002 2043 -3508
Si9 1.639 2.423 -1.002 -21117 4457 -19059
H10 -1.906 -2.046 1.367 1140 1690 221
H11 -0.304 -1.415 2.205 -2167 593 -1814
H12 -1.298 -0.904 -0.791 1199 -913 516
H13 0.621 -2.363 -1.303 486 256 2165
H14 1.221 0.151 0.570 -311 392 61
H15 -0.528 0.976 -1.827 2519 462 1219
H16 0.775 3.832 -0.955 1213 -1832 131
H17 2.404 2.357 -0.353 20162 -2147 18840
H18 2.446 2.480 -2.226 -191 85 -628